## Computed conformers (isolated molecules, atoms numbered as in the SMILES, hydrogens last, machine-learned potential, ±0.1 kcal/mol)

### CC(C)[C@H](CC=O)[C@@]1(F)CC[C@@H]1C(=O)Nc1coc([N+](=O)[O-])n1

| conformer | shape | relative energy (kcal/mol) |
| --- | --- | --- |
| 1 | C1-C2-C4-C5 55°; C2-C4-C5-C6 150°; C4-C5-C6-O7 -6°; C2-C4-C8-F9 75°; C11-C12-C13-O14 115° | 0.00 |
| 2 | C1-C2-C4-C5 67°; C2-C4-C5-C6 99°; C4-C5-C6-O7 10°; C2-C4-C8-F9 71°; C11-C12-C13-O14 -11° | 0.58 |
| 3 | C1-C2-C4-C5 -69°; C2-C4-C5-C6 131°; C4-C5-C6-O7 -2°; C2-C4-C8-F9 65°; C11-C12-C13-O14 -7° | 0.61 |
| 4 | C1-C2-C4-C5 -70°; C2-C4-C5-C6 136°; C4-C5-C6-O7 2°; C2-C4-C8-F9 49°; C11-C12-C13-O14 69° | 2.00 |
| 5 | C1-C2-C4-C5 -50°; C2-C4-C5-C6 -58°; C4-C5-C6-O7 -101°; C2-C4-C8-F9 -83°; C11-C12-C13-O14 -167° | 3.30 |

### NC(=O)C(=O)C(=O)S

| conformer | shape | relative energy (kcal/mol) |
| --- | --- | --- |
| 1 | H9-N1-C2-O3 168°; N1-C2-C4-O5 29°; C2-C4-C6-O7 39°; C4-C6-S8-H11 -4° | 0.00 |
| 2 | H9-N1-C2-O3 -171°; N1-C2-C4-O5 -20°; C2-C4-C6-O7 -51°; C4-C6-S8-H11 -178° | 0.04 |
| 3 | H9-N1-C2-O3 0°; N1-C2-C4-O5 -5°; C2-C4-C6-O7 -141°; C4-C6-S8-H11 -22° | 0.81 |

### COC(=O)c1cncnc1N(C)c1c[nH]c2c1CC[C@H](C)C2

| conformer | shape | relative energy (kcal/mol) |
| --- | --- | --- |
| 1 | C1-O2-C3-O4 -6°; O2-C3-C5-C6 129°; N9-C10-N11-C12 -3°; C10-N11-C13-C14 -46° | 0.00 |
| 2 | C1-O2-C3-O4 -8°; O2-C3-C5-C6 130°; N9-C10-N11-C12 -4°; C10-N11-C13-C14 136° | 0.51 |
| 3 | C1-O2-C3-O4 3°; O2-C3-C5-C6 -50°; N9-C10-N11-C12 -3°; C10-N11-C13-C14 129° | 0.76 |
| 4 | C1-O2-C3-O4 2°; O2-C3-C5-C6 -48°; N9-C10-N11-C12 -5°; C10-N11-C13-C14 -51° | 0.80 |
| 5 | C1-O2-C3-O4 -3°; O2-C3-C5-C6 52°; N9-C10-N11-C12 2°; C10-N11-C13-C14 -125° | 1.15 |

### C=C[C@@H](C[C@@H](C=C)C(=O)O)Oc1ccccc1

| conformer | shape | relative energy (kcal/mol) |
| --- | --- | --- |
| 1 | C1-C2-C3-C4 -116°; C2-C3-C4-C5 -179°; C3-C4-C5-C6 62°; C4-C5-C6-C7 -105°; C4-C5-C8-O9 -88° | 0.00 |
| 2 | C1-C2-C3-C4 -115°; C2-C3-C4-C5 -178°; C3-C4-C5-C6 63°; C4-C5-C6-C7 -111°; C4-C5-C8-O9 109° | 0.56 |
| 3 | C1-C2-C3-C4 -114°; C2-C3-C4-C5 60°; C3-C4-C5-C6 162°; C4-C5-C6-C7 -123°; C4-C5-C8-O9 -36° | 0.91 |
| 4 | C1-C2-C3-C4 -121°; C2-C3-C4-C5 62°; C3-C4-C5-C6 161°; C4-C5-C6-C7 -119°; C4-C5-C8-O9 -37° | 1.80 |

### c1cnc2cc(OCc3nnc[nH]3)ccc2n1

| conformer | shape | relative energy (kcal/mol) |
| --- | --- | --- |
| 1 | C5-C6-O7-C8 -1°; C6-O7-C8-C9 73°; O7-C8-C9-N10 -147° | 0.00 |
| 2 | C5-C6-O7-C8 0°; C6-O7-C8-C9 -180°; O7-C8-C9-N10 -180° | 0.41 |
| 3 | C5-C6-O7-C8 -5°; C6-O7-C8-C9 -82°; O7-C8-C9-N10 -123° | 0.90 |
| 4 | C5-C6-O7-C8 178°; C6-O7-C8-C9 73°; O7-C8-C9-N10 -143° | 1.14 |
| 5 | C5-C6-O7-C8 178°; C6-O7-C8-C9 -70°; O7-C8-C9-N10 144° | 1.14 |

### CN(C)C/C=C/C(C)(C)C

| conformer | shape | relative energy (kcal/mol) |
| --- | --- | --- |
| 1 | C1-N2-C4-C5 -170°; N2-C4-C5-C6 -124°; C5-C6-C7-C8 120° | 0.00 |
| 2 | C1-N2-C4-C5 -75°; N2-C4-C5-C6 -15°; C5-C6-C7-C8 1° | 1.11 |
| 3 | C1-N2-C4-C5 61°; N2-C4-C5-C6 -115°; C5-C6-C7-C8 -1° | 1.40 |
| 4 | C1-N2-C4-C5 68°; N2-C4-C5-C6 0°; C5-C6-C7-C8 -121° | 4.50 |